# Calculated geometry and vibrations (isolated molecules, Å, at the energy minimum)

## O=C[C@H](Oc1cc(NO)sn1)S(=O)(=O)N[C@H](O)[C@H]1CN[C@H]2S[C@H]2C1, C11H16N4O6S3

Vibrational wavenumbers, cm⁻¹: 16, 33, 39, 48, 62, 68, 76, 85, 101, 120, 130, 162, 179, 188, 194, 203, 218, 252, 254, 280, 304, 309, 330, 334, 343, 371, 382, 405, 420, 481, 488, 499, 514, 518, 531, 542, 556, 582, 597, 600, 636, 644, 664, 688, 736, 758, 785, 814, 822, 850, 864, 881, 894, 907, 934, 962, 965, 1006, 1018, 1038, 1042, 1046, 1077, 1083, 1100, 1125, 1135, 1155, 1167, 1189, 1206, 1216, 1222, 1235, 1240, 1274, 1296, 1314, 1330, 1337, 1351, 1364, 1386, 1394, 1396, 1407, 1409, 1447, 1448, 1458, 1469, 1482, 1496, 1506, 1511, 1512, 1611, 1794, 2989, 2994, 3030, 3054, 3068, 3070, 3122, 3132, 3156, 3193, 3271, 3484, 3559, 3575, 3778, 3814
Zero-point energy: 187.6 kcal/mol
Entropy at 298.15 K (vibrations below 60 cm^-1 counted as 60): 682.6 J/(mol K)
Rotational constants (GHz): 0.264, 0.166, 0.118

40
O=C[C@H](Oc1cc(NO)sn1)S(=O)(=O)N[C@H](O)[C@H]1CN[C@H]2S[C@H]2C1 C11H16N4O6S3
O 0.5678 -1.5729 5.0252
C 1.1854 -0.6625 4.5467
C 0.8826 -0.1197 3.1539
O 0.0671 -1.0015 2.4410
C -1.0842 -0.4994 1.9276
C -1.8758 -1.3310 1.0935
C -2.9424 -0.6076 0.6465
N -3.9989 -1.0030 -0.1687
O -3.7442 -2.2909 -0.7068
S -2.8875 0.9813 1.3181
N -1.4674 0.7283 2.1412
S 2.4276 0.1071 2.2559
O 2.9686 -1.1954 2.0151
O 3.1535 1.1011 2.9777
N 1.9607 0.7528 0.8391
C 1.8796 -0.0976 -0.3503
O 3.1389 -0.5239 -0.7945
C 1.2220 0.6821 -1.4773
C 1.0628 -0.2083 -2.7014
N 0.5310 0.5935 -3.7936
C -0.6913 1.2255 -3.5552
S -2.1673 0.2775 -2.8123
C -1.0568 1.5980 -2.1829
C -0.1290 1.2472 -1.0299
H 1.9916 -0.1387 5.0813
H 0.4384 0.8750 3.2416
H -1.6539 -2.3511 0.8361
H -4.0909 -0.3827 -0.9669
H -4.4862 -2.8074 -0.3809
H 2.3771 1.6651 0.7041
H 1.2574 -0.9522 -0.0712
H 3.5052 -1.0888 -0.1049
H 1.8979 1.4964 -1.7566
H 0.4013 -1.0497 -2.4590
H 2.0300 -0.5979 -3.0051
H 0.5379 0.1001 -4.6730
H -1.0267 1.8564 -4.3650
H -1.5771 2.5410 -2.0776
H 0.0209 2.1365 -0.4185
H -0.6255 0.5172 -0.3932

## O=C[C@H](Oc1cc(NO)sn1)S(=O)(=O)N[C@H](O)[C@H]1CN[C@@H]2S[C@@H]2C1, C11H16N4O6S3

Vibrational wavenumbers, cm⁻¹: 2, 20, 34, 42, 50, 59, 84, 91, 108, 116, 138, 165, 170, 186, 192, 203, 223, 225, 265, 278, 293, 311, 319, 351, 374, 377, 387, 396, 429, 472, 483, 502, 512, 534, 545, 551, 594, 599, 602, 626, 635, 638, 664, 682, 685, 730, 742, 769, 782, 824, 861, 875, 905, 925, 953, 980, 990, 995, 1008, 1024, 1052, 1052, 1093, 1102, 1104, 1120, 1138, 1151, 1163, 1186, 1211, 1221, 1240, 1252, 1275, 1276, 1296, 1311, 1323, 1325, 1339, 1367, 1383, 1391, 1405, 1406, 1423, 1443, 1453, 1461, 1475, 1478, 1490, 1505, 1506, 1525, 1600, 1773, 2982, 3003, 3020, 3072, 3075, 3084, 3099, 3106, 3143, 3171, 3249, 3524, 3568, 3615, 3714, 3815
Zero-point energy: 187.5 kcal/mol
Entropy at 298.15 K (vibrations below 60 cm^-1 counted as 60): 685.1 J/(mol K)
Rotational constants (GHz): 0.409, 0.079, 0.073

40
O=C[C@H](Oc1cc(NO)sn1)S(=O)(=O)N[C@H](O)[C@H]1CN[C@@H]2S[C@@H]2C1 C11H16N4O6S3
O 2.1339 -1.7982 -2.1363
C 2.7359 -0.9627 -1.5060
C 2.0674 0.2738 -0.9515
O 3.0720 1.2194 -0.7034
C 2.6854 2.5231 -0.7721
C 3.5796 3.5346 -0.3502
C 2.9749 4.7453 -0.5448
N 3.4558 6.0072 -0.2007
O 2.6701 7.0075 -0.8343
S 1.4127 4.5225 -1.2182
N 1.5187 2.8703 -1.2400
S 1.2548 -0.1657 0.6348
O 1.1670 1.0443 1.3765
O 1.9523 -1.3113 1.1257
N -0.2494 -0.6242 0.2733
C -0.5662 -1.9107 -0.3605
O -0.6871 -1.7873 -1.7499
C -1.8727 -2.4653 0.1850
C -1.8169 -2.6498 1.6950
N -2.9708 -3.4304 2.1199
C -4.2339 -3.0391 1.6259
S -4.8807 -3.8235 0.0550
C -4.3436 -2.1315 0.4645
C -3.0758 -1.5980 -0.1658
H 3.8098 -1.0495 -1.2930
H 1.3011 0.6516 -1.6281
H 4.5515 3.3609 0.0795
H 4.4051 6.1432 -0.5243
H 2.3289 7.5166 -0.0939
H -0.8474 0.1526 0.0246
H 0.2508 -2.5793 -0.0843
H 0.2024 -1.8148 -2.1269
H -2.0031 -3.4450 -0.2775
H -0.9146 -3.1905 1.9827
H -1.7764 -1.6623 2.1714
H -2.9907 -3.6117 3.1086
H -5.0167 -2.9904 2.3699
H -5.1667 -1.4278 0.4830
H -3.1942 -1.5163 -1.2447
H -2.9234 -0.5875 0.2311

## O=C[C@H](Oc1cc(NO)sn1)S(=O)(=O)N[C@H](O)[C@@H]1CN[C@@H]2S[C@@H]2C1, C11H16N4O6S3

Vibrational wavenumbers, cm⁻¹: 20, 35, 42, 51, 64, 72, 80, 88, 101, 106, 124, 159, 171, 186, 198, 200, 222, 231, 255, 280, 304, 322, 327, 337, 341, 376, 387, 404, 416, 481, 486, 500, 515, 517, 531, 541, 556, 582, 594, 601, 635, 639, 673, 688, 736, 768, 788, 815, 821, 854, 864, 884, 895, 907, 942, 955, 973, 1009, 1018, 1037, 1049, 1051, 1063, 1085, 1107, 1124, 1132, 1156, 1165, 1189, 1205, 1216, 1222, 1232, 1235, 1272, 1298, 1307, 1328, 1336, 1347, 1366, 1384, 1391, 1397, 1405, 1409, 1447, 1448, 1456, 1471, 1491, 1494, 1501, 1506, 1512, 1612, 1794, 2995, 3021, 3033, 3054, 3060, 3070, 3112, 3125, 3159, 3189, 3269, 3481, 3557, 3563, 3778, 3818
Zero-point energy: 187.5 kcal/mol
Entropy at 298.15 K (vibrations below 60 cm^-1 counted as 60): 682.9 J/(mol K)
Rotational constants (GHz): 0.279, 0.160, 0.121

40
O=C[C@H](Oc1cc(NO)sn1)S(=O)(=O)N[C@H](O)[C@@H]1CN[C@@H]2S[C@@H]2C1 C11H16N4O6S3
O -0.2972 -3.7171 -3.7676
C 0.7246 -3.4261 -3.2109
C 0.7609 -2.4476 -2.0416
O -0.4430 -1.7447 -1.9438
C -1.0886 -1.7694 -0.7518
C -2.2078 -0.9146 -0.5736
C -2.6644 -1.0591 0.7025
N -3.7290 -0.4249 1.3424
O -4.3075 0.5337 0.4676
S -1.7280 -2.2551 1.5216
N -0.7024 -2.5196 0.2419
S 2.0951 -1.2614 -2.2934
O 1.7052 -0.4258 -3.3869
O 3.3037 -2.0193 -2.3208
N 2.0857 -0.3918 -0.9201
C 1.3488 0.8724 -0.8698
O 1.9523 1.8807 -1.6344
C 1.2774 1.3687 0.5645
C 0.7345 0.3142 1.5142
N 0.8377 0.8206 2.8752
C 0.1527 2.0170 3.1294
S -1.6549 2.2510 2.6227
C -0.0699 2.9650 2.0271
C 0.4082 2.6303 0.6206
H 1.6994 -3.8574 -3.4825
H 1.0018 -2.9880 -1.1228
H -2.6068 -0.2433 -1.3129
H -3.3825 0.1116 2.1319
H -5.2194 0.2381 0.4026
H 2.9983 -0.3955 -0.4825
H 0.3452 0.6537 -1.2431
H 1.9165 1.5973 -2.5550
H 2.2960 1.6173 0.8792
H 1.3099 -0.6058 1.4557
H -0.3015 0.0838 1.2441
H 0.6158 0.1114 3.5582
H 0.3194 2.4156 4.1195
H 0.0027 4.0109 2.2937
H -0.4591 2.4984 -0.0280
H 0.9703 3.4747 0.2267

## O=C[C@H](S)c1ccoc1, C6H6O2S

Vibrational wavenumbers, cm⁻¹: 41, 94, 128, 189, 266, 274, 334, 365, 560, 615, 639, 673, 748, 824, 835, 866, 887, 895, 958, 1018, 1043, 1070, 1099, 1204, 1224, 1234, 1267, 1352, 1419, 1423, 1550, 1632, 1779, 2698, 2956, 3048, 3259, 3294, 3318
Zero-point energy: 67.3 kcal/mol
Entropy at 298.15 K (vibrations below 60 cm^-1 counted as 60): 386.9 J/(mol K)
Rotational constants (GHz): 2.242, 1.071, 0.784

15
O=C[C@H](S)c1ccoc1 C6H6O2S
O 0.6830 2.5520 0.3104
C 0.1277 2.1633 -0.6860
C -0.3345 0.7454 -0.9261
S -2.1662 0.8376 -0.9726
C 0.1763 -0.3022 -0.0017
C -0.0346 -1.7145 -0.1670
C 0.5854 -2.3114 0.8750
O 1.1648 -1.3856 1.6822
C 0.9066 -0.1678 1.1371
H -0.1284 2.8545 -1.5062
H -0.0878 0.4959 -1.9617
H -2.3052 1.0862 0.3355
H -0.5868 -2.2004 -0.9522
H 0.7010 -3.3357 1.1750
H 1.2986 0.6827 1.6583

## O=C[C@H](c1[nH]cnc1/N=N/c1cocn1)C(F)(F)CCO, C11H11F2N5O3

Vibrational wavenumbers, cm⁻¹: 28, 53, 58, 72, 83, 91, 96, 129, 143, 155, 173, 183, 229, 238, 257, 277, 322, 332, 353, 362, 411, 442, 452, 542, 568, 596, 627, 628, 640, 645, 696, 706, 713, 744, 778, 797, 812, 854, 872, 876, 910, 925, 955, 975, 989, 1005, 1017, 1057, 1090, 1092, 1096, 1119, 1143, 1154, 1162, 1221, 1240, 1264, 1275, 1298, 1307, 1327, 1337, 1349, 1360, 1363, 1388, 1429, 1435, 1448, 1475, 1485, 1509, 1513, 1538, 1568, 1608, 1623, 1773, 3007, 3027, 3078, 3085, 3095, 3136, 3262, 3284, 3312, 3634, 3656
Zero-point energy: 146.4 kcal/mol
Entropy at 298.15 K (vibrations below 60 cm^-1 counted as 60): 586.1 J/(mol K)
Rotational constants (GHz): 0.497, 0.209, 0.161

32
O=C[C@H](c1[nH]cnc1/N=N/c1cocn1)C(F)(F)CCO C11H11F2N5O3
O 1.5846 3.7805 1.5816
C 1.9965 2.8112 0.9919
C 1.1809 1.5491 0.7496
C -0.2923 1.7563 0.8235
N -0.9097 2.6751 1.6208
C -2.2504 2.5669 1.4038
N -2.5433 1.6377 0.5316
C -1.3257 1.1233 0.1604
N -1.0944 0.0726 -0.7208
N -2.1216 -0.3404 -1.3198
C -1.8679 -1.4279 -2.1534
C -2.7402 -1.9001 -3.0773
O -2.1605 -2.9694 -3.6906
C -0.9628 -3.0950 -3.0821
N -0.7224 -2.2200 -2.1679
C 1.6702 0.4710 1.7376
F 1.2826 0.8495 2.9884
F 3.0424 0.5162 1.7444
C 1.2174 -0.9351 1.4551
C 1.8650 -1.5379 0.2102
O 1.2691 -2.7705 -0.1173
H 3.0240 2.7843 0.6053
H 1.4291 1.1833 -0.2477
H -0.4160 3.3577 2.1716
H -2.9622 3.1909 1.9158
H -3.7218 -1.6076 -3.3947
H -0.3337 -3.9057 -3.4031
H 1.4614 -1.5392 2.3283
H 0.1353 -0.9332 1.3371
H 1.7859 -0.8467 -0.6333
H 2.9228 -1.7157 0.3975
H 0.5576 -2.5814 -0.7465

## O=C[C@H](c1nnco1)[C@H](O)C[C@H]1CO1, C8H10N2O4

Vibrational wavenumbers, cm⁻¹: 40, 55, 66, 77, 96, 109, 163, 183, 240, 282, 329, 353, 392, 434, 460, 512, 562, 615, 656, 715, 781, 832, 859, 878, 894, 931, 950, 967, 982, 995, 1028, 1044, 1080, 1104, 1133, 1137, 1148, 1166, 1182, 1204, 1247, 1271, 1286, 1292, 1322, 1334, 1378, 1390, 1428, 1449, 1466, 1475, 1534, 1562, 1623, 1774, 3015, 3024, 3044, 3048, 3114, 3121, 3146, 3220, 3301, 3748
Zero-point energy: 116.1 kcal/mol
Entropy at 298.15 K (vibrations below 60 cm^-1 counted as 60): 482.6 J/(mol K)
Rotational constants (GHz): 1.239, 0.418, 0.334

24
O=C[C@H](c1nnco1)[C@H](O)C[C@H]1CO1 C8H10N2O4
O -0.4691 -0.5245 -3.5166
C 0.1343 0.1827 -2.7499
C 0.4733 -0.2380 -1.3226
C 0.1034 -1.6586 -1.1105
N -0.8636 -2.1444 -0.4117
N -0.7946 -3.5377 -0.5667
C 0.2071 -3.7454 -1.3427
O 0.8382 -2.6139 -1.7308
C -0.2211 0.6989 -0.3276
O 0.1172 2.0102 -0.7474
C 0.2176 0.4611 1.1119
C -0.6205 1.2686 2.0596
C -0.0308 2.0932 3.1095
O -0.5235 2.7016 1.9091
H 0.4725 1.1889 -3.0268
H 1.5541 -0.1168 -1.1995
H 0.5840 -4.6846 -1.7021
H -1.3018 0.5380 -0.4055
H -0.0518 2.6034 -0.0056
H 1.2688 0.7429 1.2046
H 0.1081 -0.5930 1.3653
H -1.6418 0.9297 2.1937
H 1.0460 2.1105 3.2178
H -0.6060 2.3271 3.9944